# Computed reaction thermochemistry (gas phase, 298.15 K, ±4 kJ/mol)

| reaction | heat of reaction (kJ/mol) | ΔG (kJ/mol) | log10 K |
| --- | --- | --- | --- |
| COc1ccc(C=CO[Si](C)(C)C)cc1 + methane (C) → C=CO[Si](C)(C)C + COc1ccc(C)cc1 | 31.1 | 15.6 | -2.7 |